Calculated reaction energies (gas phase, 298.15 K, ±0.5 kcal/mol)

reaction: ΔH (kcal/mol)
- O=CC=CCF + C = C=CCF + CC=O: 6.3
- O=CC=CCF + [H][H] = O=CCCCF: -28.5
- O=C=CC=CCO + BrBr = O=C=CC(Br)C(Br)CO: -24.5
- O=C=CC=CCO + Cl = O=C=CCC(Cl)CO: -13.2